# Calculated bond dissociation enthalpies (gas phase, 298.15 K, machine-learned potential, ±2 kJ/mol)

## C=CC=CC=Cc1ccc(Cl)cc1

bond	radicals formed	bond dissociation enthalpy (kJ/mol)
C-C	[CH]=CC=C + [CH]=Cc1ccc(Cl)cc1	498
C-C	[CH]=CC=CC=C + Clc1cc[c]cc1	498
C-C	[CH]=C + [CH]=CC=Cc1ccc(Cl)cc1	493
C-H	C=CC=CC=Cc1c[c]c(Cl)cc1 + [H]	478
C-H	[CH]=CC=CC=Cc1ccc(Cl)cc1 + [H]	471
C-H	C=CC=CC=Cc1[c]cc(Cl)cc1 + [H]	469
C-H	C=CC=CC=[C]c1ccc(Cl)cc1 + [H]	442
C-H	C=C[C]=CC=Cc1ccc(Cl)cc1 + [H]	435
C-H	C=CC=[C]C=Cc1ccc(Cl)cc1 + [H]	415
C-Cl	C=CC=CC=Cc1cc[c]cc1 + [Cl]	407
C-H	C=CC=C[C]=Cc1ccc(Cl)cc1 + [H]	407
C-H	C=[C]C=CC=Cc1ccc(Cl)cc1 + [H]	392

## C=CC=CC=Cc1cccs1

bond	radicals formed	bond dissociation enthalpy (kJ/mol)
C-C	[CH]=CC=CC=C + [c]1cccs1	521
C-C	[CH]=CC=C + [CH]=Cc1cccs1	502
C-C	[CH]=C + [CH]=CC=Cc1cccs1	494
C-H	C=CC=CC=Cc1cc[c]s1 + [H]	492
C-H	C=CC=CC=Cc1[c]ccs1 + [H]	484
C-H	C=CC=CC=Cc1c[c]cs1 + [H]	483
C-H	[CH]=CC=CC=Cc1cccs1 + [H]	468
C-H	C=CC=CC=[C]c1cccs1 + [H]	436
C-H	C=C[C]=CC=Cc1cccs1 + [H]	436
C-H	C=CC=C[C]=Cc1cccs1 + [H]	416
C-H	C=CC=[C]C=Cc1cccs1 + [H]	411
C-H	C=[C]C=CC=Cc1cccs1 + [H]	394

## C=CC=CC=O

bond	radicals formed	bond dissociation enthalpy (kJ/mol)
C-C	[CH]=C + [CH]=CC=O	493
C-H	C=CC=[C]C=O + [H]	474
C-H	[CH]=CC=CC=O + [H]	469
C-H	C=C[C]=CC=O + [H]	430
C-C	[CH]=CC=C + [CH]=O	413
C-H	C=[C]C=CC=O + [H]	412
C-H	C=CC=C[C]=O + [H]	378

## C=CC=CCF

bond	radicals formed	bond dissociation enthalpy (kJ/mol)
C-C	[CH]=C + [CH]=CCF	487
C-H	[CH]=CC=CCF + [H]	468
C-H	C=CC=[C]CF + [H]	464
C-C	[CH]=CC=C + [CH2]F	431
C-H	C=C[C]=CCF + [H]	428
C-H	C=[C]C=CCF + [H]	425
C-F	[CH2]C=CC=C + [F]	384
C-H	C=CC=C[CH]F + [H]	331